**Conformers, computed (gas phase, atoms numbered as in the SMILES, hydrogens last, ±0.4 kJ/mol)**

C=C[C@H]1C[C@H](C(=O)O)C[C@H](C)[C@@H]1Cl:

{"conformer": "1", "shape": "C1-C2-C3-C4 12°; C4-C5-C6-O7 -114°; C5-C6-O8-H21 -179°; C2 on C3 axial; C6 on C5 equatorial; C11 on C10 equatorial; Cl13 on C12 axial", "energy_above_the_lowest_kj_per_mol": 0.0}
{"conformer": "2", "shape": "C1-C2-C3-C4 12°; C4-C5-C6-O7 -7°; C5-C6-O8-H21 179°; C2 on C3 axial; C6 on C5 equatorial; C11 on C10 equatorial; Cl13 on C12 axial", "energy_above_the_lowest_kj_per_mol": 0.6}
{"conformer": "3", "shape": "C1-C2-C3-C4 122°; C4-C5-C6-O7 -11°; C5-C6-O8-H21 179°; C2 on C3 axial; C6 on C5 equatorial; C11 on C10 equatorial; Cl13 on C12 axial", "energy_above_the_lowest_kj_per_mol": 1.1}
{"conformer": "4", "shape": "C1-C2-C3-C4 122°; C4-C5-C6-O7 -112°; C5-C6-O8-H21 -179°; C2 on C3 axial; C6 on C5 equatorial; C11 on C10 equatorial; Cl13 on C12 axial", "energy_above_the_lowest_kj_per_mol": 1.1}
{"conformer": "5", "shape": "C1-C2-C3-C4 -135°; C4-C5-C6-O7 117°; C5-C6-O8-H21 180°; C2 on C3 axial; C6 on C5 equatorial; C11 on C10 equatorial; Cl13 on C12 axial", "energy_above_the_lowest_kj_per_mol": 5.4}

C=C[C@H]1C[C@H](C(=O)O)C[C@@H](C)[C@H]1Cl:

{"conformer": "1", "shape": "C1-C2-C3-C4 118°; C4-C5-C6-O7 0°; C5-C6-O8-H21 -179°; C2 on C3 equatorial; C6 on C5 axial; C11 on C10 equatorial; Cl13 on C12 axial", "energy_above_the_lowest_kj_per_mol": 0.0}
{"conformer": "2", "shape": "C1-C2-C3-C4 119°; C4-C5-C6-O7 -126°; C5-C6-O8-H21 179°; C2 on C3 equatorial; C6 on C5 axial; C11 on C10 equatorial; Cl13 on C12 axial", "energy_above_the_lowest_kj_per_mol": 0.1}
{"conformer": "3", "shape": "C1-C2-C3-C4 4°; C4-C5-C6-O7 -127°; C5-C6-O8-H21 178°; C2 on C3 equatorial; C6 on C5 axial; C11 on C10 equatorial; Cl13 on C12 axial", "energy_above_the_lowest_kj_per_mol": 2.9}
{"conformer": "4", "shape": "C1-C2-C3-C4 5°; C4-C5-C6-O7 0°; C5-C6-O8-H21 -179°; C2 on C3 equatorial; C6 on C5 axial; C11 on C10 equatorial; Cl13 on C12 axial", "energy_above_the_lowest_kj_per_mol": 3.0}
{"conformer": "5", "shape": "C1-C2-C3-C4 -132°; C4-C5-C6-O7 -123°; C5-C6-O8-H21 179°; C2 on C3 equatorial; C6 on C5 axial; C11 on C10 equatorial; Cl13 on C12 axial", "energy_above_the_lowest_kj_per_mol": 6.4}

C=C[C@H]1C[C@H](C(=O)O)C[C@@H](C)[C@@H]1Cl:

{"conformer": "1", "shape": "C1-C2-C3-C4 110°; C4-C5-C6-O7 4°; C5-C6-O8-H21 -179°; C2 on C3 equatorial; C6 on C5 axial; C11 on C10 equatorial; Cl13 on C12 equatorial", "energy_above_the_lowest_kj_per_mol": 0.0}
{"conformer": "2", "shape": "C1-C2-C3-C4 110°; C4-C5-C6-O7 -135°; C5-C6-O8-H21 178°; C2 on C3 equatorial; C6 on C5 axial; C11 on C10 equatorial; Cl13 on C12 equatorial", "energy_above_the_lowest_kj_per_mol": 0.2}
{"conformer": "3", "shape": "C1-C2-C3-C4 13°; C4-C5-C6-O7 -112°; C5-C6-O8-H21 -179°; C2 on C3 axial; C6 on C5 equatorial; C11 on C10 axial; Cl13 on C12 axial", "energy_above_the_lowest_kj_per_mol": 11.7}
{"conformer": "4", "shape": "C1-C2-C3-C4 133°; C4-C5-C6-O7 -111°; C5-C6-O8-H21 -179°; C2 on C3 axial; C6 on C5 equatorial; C11 on C10 axial; Cl13 on C12 axial", "energy_above_the_lowest_kj_per_mol": 15.5}

C=C[C@H]1C[C@H](C(=O)O)N1:

{"conformer": "1", "shape": "C1-C2-C3-C4 135°; C4-C5-C6-O7 85°; C5-C6-O8-H17 -3°; hydrogen bond O8-H···N9 1.95 Å", "energy_above_the_lowest_kj_per_mol": 0.0}
{"conformer": "2", "shape": "C1-C2-C3-C4 124°; C4-C5-C6-O7 -98°; C5-C6-O8-H17 -179°", "energy_above_the_lowest_kj_per_mol": 0.3}
{"conformer": "3", "shape": "C1-C2-C3-C4 -104°; C4-C5-C6-O7 -98°; C5-C6-O8-H17 -179°", "energy_above_the_lowest_kj_per_mol": 0.4}

C=C[C@H]1C[C@@H](C(=O)O)N1:

{"conformer": "1", "shape": "C1-C2-C3-C4 125°; C4-C5-C6-O7 -87°; C5-C6-O8-H17 3°; hydrogen bond O8-H···N9 1.96 Å", "energy_above_the_lowest_kj_per_mol": 0.0}
{"conformer": "2", "shape": "C1-C2-C3-C4 -107°; C4-C5-C6-O7 -87°; C5-C6-O8-H17 3°; hydrogen bond O8-H···N9 1.96 Å", "energy_above_the_lowest_kj_per_mol": 0.4}
{"conformer": "3", "shape": "C1-C2-C3-C4 125°; C4-C5-C6-O7 -14°; C5-C6-O8-H17 -178°", "energy_above_the_lowest_kj_per_mol": 10.3}

C=C[C@H]1C[C@@H](C(=O)OC)Cc2nnccc21:

{"conformer": "1", "shape": "C1-C2-C3-C4 117°; C4-C5-C6-O7 16°; C5-C6-O8-C9 -178°", "energy_above_the_lowest_kj_per_mol": 0.0}
{"conformer": "2", "shape": "C1-C2-C3-C4 116°; C4-C5-C6-O7 95°; C5-C6-O8-C9 177°", "energy_above_the_lowest_kj_per_mol": 0.2}
{"conformer": "3", "shape": "C1-C2-C3-C4 116°; C4-C5-C6-O7 -120°; C5-C6-O8-C9 180°", "energy_above_the_lowest_kj_per_mol": 3.0}